Bond dissociation enthalpies, calculated (isolated molecules, 298.15 K, some bonds left out, from a machine-learned potential, ±2 kJ/mol)

C1CCN(CCc2nnsn2)C2CSCCC2C1:

| bond | radicals formed | bond dissociation enthalpy (kJ/mol) |
| --- | --- | --- |
| C-C | [CH2]CN1CCCCC2CCSCC21 + [c]1nnsn1 | 471 |
| C-H | [CH]1CSCC2C1CCCCN2CCc1nnsn1 + [H] | 411 |
| C-H | [CH]1CCCN(CCc2nnsn2)C2CSCCC12 + [H] | 405 |
| C-H | [CH]1CCN(CCc2nnsn2)C2CSCCC2C1 + [H] | 405 |
| C-H | [CH]1CCC2CCSCC2N(CCc2nnsn2)C1 + [H] | 400 |
| C-H | C1CCN(CCc2nnsn2)C2CSCC[C]2C1 + [H] | 394 |
| C-H | [CH]1CC2CCCCN(CCc3nnsn3)C2CS1 + [H] | 389 |
| C-H | [CH](CN1CCCCC2CCSCC21)c1nnsn1 + [H] | 387 |
| C-H | C1CCN(CCc2nnsn2)[C]2CSCCC2C1 + [H] | 383 |
| C-H | [CH]1SCCC2CCCCN(CCc3nnsn3)C12 + [H] | 381 |
| C-H | [CH]1CCCC2CCSCC2N1CCc1nnsn1 + [H] | 372 |
| C-H | [CH](Cc1nnsn1)N1CCCCC2CCSCC21 + [H] | 371 |
| C-N | C1CCC2CCSCC2[N]C1 + [CH2]Cc1nnsn1 | 324 |
| C-C | [CH2]N1CCCCC2CCSCC21 + [CH2]c1nnsn1 | 305 |

CC(=O)NCN(C)C=O:

| bond | radicals formed | bond dissociation enthalpy (kJ/mol) |
| --- | --- | --- |
| N-H | CC(=O)[N]CN(C)C=O + [H] | 460 |
| C-N | C[C]=O + CN(C=O)C[NH] | 412 |
| C-H | [CH2]C(=O)NCN(C)C=O + [H] | 411 |
| C-N | C[N]CNC(C)=O + [CH]=O | 401 |
| C-N | CC(=O)NC[N]C=O + [CH3] | 399 |
| C-H | CC(=O)NCN(C)[C]=O + [H] | 399 |
| C-H | [CH2]N(C=O)CNC(C)=O + [H] | 395 |
| C-N | CC([NH])=O + [CH2]N(C)C=O | 386 |
| C-H | CC(=O)N[CH]N(C)C=O + [H] | 381 |
| C-N | [CH2]NC(C)=O + C[N]C=O | 380 |
| C-C | [CH3] + CN(C=O)CN[C]=O | 374 |

CN(CCC(=O)c1ncccc1C(O)S(C)(=O)=O)C1CN1CN:

| bond | radicals formed | bond dissociation enthalpy (kJ/mol) |
| --- | --- | --- |
| C-H | CN(CCC(=O)c1nc[c]cc1C(O)S(C)(=O)=O)C1CN1CN + [H] | 476 |
| C-H | CN(CCC(=O)c1ncc[c]c1C(O)S(C)(=O)=O)C1CN1CN + [H] | 472 |
| O-H | CN(CCC(=O)c1ncccc1C([O])S(C)(=O)=O)C1CN1CN + [H] | 465 |
| C-H | CN(CCC(=O)c1n[c]ccc1C(O)S(C)(=O)=O)C1CN1CN + [H] | 453 |
| C-H | CN(CCC(=O)c1ncccc1C(O)S(C)(=O)=O)C1[CH]N1CN + [H] | 443 |
| C-C | CN(CCC(=O)c1[c]cccn1)C1CN1CN + CS(=O)(=O)[CH]O | 431 |
| N-H | CN(CCC(=O)c1ncccc1C(O)S(C)(=O)=O)C1CN1C[NH] + [H] | 426 |
| C-H | [CH2]S(=O)(=O)C(O)c1cccnc1C(=O)CCN(C)C1CN1CN + [H] | 423 |
| C-H | CN(CCC(=O)c1ncccc1C(O)S(C)(=O)=O)[C]1CN1CN + [H] | 410 |
| C-C | CN(CC[C]=O)C1CN1CN + CS(=O)(=O)C(O)c1[c]nccc1 | 405 |
| C-H | [CH2]N(CCC(=O)c1ncccc1C(O)S(C)(=O)=O)C1CN1CN + [H] | 394 |
| C-H | CN(C[CH]C(=O)c1ncccc1C(O)S(C)(=O)=O)C1CN1CN + [H] | 392 |
| C-H | CN(CCC(=O)c1ncccc1C(O)S(C)(=O)=O)C1CN1[CH]N + [H] | 390 |
| C-H | CN([CH]CC(=O)c1ncccc1C(O)S(C)(=O)=O)C1CN1CN + [H] | 390 |
| C-C | [CH2]CN(C)C1CN1CN + CS(=O)(=O)C(O)c1cccnc1[C]=O | 384 |
| C-N | C[N]CCC(=O)c1ncccc1C(O)S(C)(=O)=O + NCN1[CH]C1 | 371 |
| C-O | CN(CCC(=O)c1ncccc1[CH]S(C)(=O)=O)C1CN1CN + [OH] | 367 |
| C-H | CN(CCC(=O)c1ncccc1[C](O)S(C)(=O)=O)C1CN1CN + [H] | 358 |
| C-N | [CH2]N1CC1N(C)CCC(=O)c1ncccc1C(O)S(C)(=O)=O + [NH2] | 355 |
| C-N | [CH3] + CS(=O)(=O)C(O)c1cccnc1C(=O)CC[N]C1CN1CN | 335 |
| C-N | C[N]C1CN1CN + [CH2]CC(=O)c1ncccc1C(O)S(C)(=O)=O | 331 |
| C-C | [CH2]N(C)C1CN1CN + [CH2]C(=O)c1ncccc1C(O)S(C)(=O)=O | 325 |
| C-N | CN(CCC(=O)c1ncccc1C(O)S(C)(=O)=O)C1C[N]1 + [CH2]N | 323 |
| C-S | CN(CCC(=O)c1ncccc1[CH]O)C1CN1CN + C[S](=O)=O | 219 |

CS(=O)(=O)c1cccc(C(=O)CC2CC2)c1:

| bond | radicals formed | bond dissociation enthalpy (kJ/mol) |
| --- | --- | --- |
| C-H | CS(=O)(=O)c1[c]ccc(C(=O)CC2CC2)c1 + [H] | 479 |
| C-H | CS(=O)(=O)c1c[c]cc(C(=O)CC2CC2)c1 + [H] | 474 |
| C-H | CS(=O)(=O)c1[c]c(C(=O)CC2CC2)ccc1 + [H] | 474 |
| C-H | CS(=O)(=O)c1cc[c]c(C(=O)CC2CC2)c1 + [H] | 471 |
| C-H | CS(=O)(=O)c1cccc(C(=O)CC2[CH]C2)c1 + [H] | 456 |
| C-H | CS(=O)(=O)c1cccc(C(=O)C[C]2CC2)c1 + [H] | 445 |
| C-H | [CH2]S(=O)(=O)c1cccc(C(=O)CC2CC2)c1 + [H] | 436 |
| C-C | CS(=O)(=O)c1c[c]ccc1 + O=[C]CC1CC1 | 409 |
| C-C | [CH2]C(=O)c1cccc(S(C)(=O)=O)c1 + [CH]1CC1 | 387 |
| C-H | CS(=O)(=O)c1cccc(C(=O)[CH]C2CC2)c1 + [H] | 364 |
| C-S | C[S](=O)=O + O=C(CC1CC1)c1c[c]ccc1 | 345 |
| C-C | CS(=O)(=O)c1cccc([C]=O)c1 + [CH2]C1CC1 | 344 |
| C-S | [CH3] + O=C(CC1CC1)c1cccc([S](=O)=O)c1 | 301 |

Fc1ccncc1:

| bond | radicals formed | bond dissociation enthalpy (kJ/mol) |
| --- | --- | --- |
| C-F | [F] + [c]1ccncc1 | 528 |
| C-H | Fc1[c]cncc1 + [H] | 484 |
| C-H | Fc1c[c]ncc1 + [H] | 451 |

N#Cc1ccc(C(=O)C2CO2)cc1:

| bond | radicals formed | bond dissociation enthalpy (kJ/mol) |
| --- | --- | --- |
| C-C | [C]#N + O=C(c1cc[c]cc1)C1CO1 | 555 |
| C-H | N#Cc1[c]cc(C(=O)C2CO2)cc1 + [H] | 480 |
| C-H | N#Cc1c[c]c(C(=O)C2CO2)cc1 + [H] | 468 |
| C-H | N#Cc1ccc(C(=O)C2[CH]O2)cc1 + [H] | 438 |
| C-C | N#Cc1cc[c]cc1 + O=[C]C1CO1 | 404 |
| C-H | N#Cc1ccc(C(=O)[C]2CO2)cc1 + [H] | 394 |
| C-C | N#Cc1ccc([C]=O)cc1 + [CH]1CO1 | 364 |

C=CCC(C(=O)O)C(=O)O:

| bond | radicals formed | bond dissociation enthalpy (kJ/mol) |
| --- | --- | --- |
| C-H | [CH]=CCC(C(=O)O)C(=O)O + [H] | 466 |
| O-H | C=CCC(C([O])=O)C(=O)O + [H] | 464 |
| C-O | C=CCC([C]=O)C(=O)O + [OH] | 457 |
| C-H | C=[C]CC(C(=O)O)C(=O)O + [H] | 454 |
| C-C | [CH]=C + [CH2]C(C(=O)O)C(=O)O | 425 |
| C-H | C=CC[C](C(=O)O)C(=O)O + [H] | 370 |
| C-H | C=C[CH]C(C(=O)O)C(=O)O + [H] | 369 |
| C-C | C=CC[CH]C(=O)O + O=[C]O | 348 |
| C-C | [CH2]C=C + O=C(O)[CH]C(=O)O | 283 |